Calculated geometry (gas phase, Å, at the energy minimum)

CCc1ccc(C(=O)O)[nH]1, C7H9NO2

Rotational constants (GHz): 3.025, 0.779, 0.647

19
C7H9NO2
C -1.6441 1.2992 1.9216
C -1.9033 0.0994 1.0114
C -0.8469 -0.0838 -0.0241
C -0.8990 0.0585 -1.4003
C 0.3901 -0.2051 -1.9128
C 1.1973 -0.5012 -0.8334
C 2.5956 -0.8576 -0.7090
O 3.1465 -1.0896 0.3448
O 3.2350 -0.9082 -1.8936
N 0.4301 -0.4205 0.2998
H -1.5945 2.2182 1.3401
H -2.4363 1.4006 2.6614
H -0.6999 1.1919 2.4547
H -2.8558 0.2218 0.4977
H -1.9878 -0.8074 1.6144
H -1.7786 0.3219 -1.9618
H 0.7087 -0.1870 -2.9398
H 4.1463 -1.1501 -1.6893
H 0.7966 -0.6010 1.2181

NCC/C=C/C(=O)CC1CC1, C9H15NO

Rotational constants (GHz): 3.454, 0.362, 0.355

26
C9H15NO
N 2.4491 0.7021 3.1238
C 3.1667 1.5272 2.1574
C 2.1880 2.0857 1.1277
C 1.5971 0.9949 0.2986
C 0.3070 0.6472 0.2939
C -0.1898 -0.4729 -0.5492
O 0.5564 -1.1647 -1.2124
C -1.6846 -0.7092 -0.5118
C -2.1550 -1.7475 -1.4845
C -2.5164 -1.3289 -2.8773
C -3.5939 -1.7484 -1.9125
H 3.0841 0.3367 3.8198
H 2.0326 -0.0946 2.6586
H 3.6260 2.3557 2.6956
H 3.9686 0.9939 1.6323
H 2.7250 2.7807 0.4783
H 1.4028 2.6360 1.6462
H 2.2706 0.4184 -0.3295
H -0.4134 1.1842 0.9004
H -2.1864 0.2463 -0.6946
H -1.9403 -0.9812 0.5186
H -1.6735 -2.7100 -1.3908
H -2.4384 -0.2779 -3.1155
H -2.2703 -1.9967 -3.6876
H -4.2351 -0.9774 -1.5108
H -4.0767 -2.6996 -2.0747